# Bonds broken and formed (calculated, isolated molecules, 298.15 K, bond dissociation enthalpies in kcal/mol, from a machine-learned potential, ±0.5 kcal/mol)

COCOC(=O)CBr + hydrogen bromide (Br) -> bromomethane (CBr) + O=C(CBr)OCO
Broken: C-O in COCOC(=O)CBr 83.4, Br-H in hydrogen bromide (Br) 87.2
Formed: C-Br in bromomethane (CBr) 70.2, O-H in O=C(CBr)OCO 107.5
ΔH = 170.6 - 177.7 = -7.1 kcal/mol

CSc1cccc(O)c1 + water (O) -> hydrogen peroxide (OO) + methylthiobenzene (CSc1ccccc1)
Broken: O-C in CSc1cccc(O)c1 111.5, O-H in water (O) 118.6
Formed: O-O in hydrogen peroxide (OO) 50.1, C-H in methylthiobenzene (CSc1ccccc1) 111.5
ΔH = 230.1 - 161.6 = 68.5 kcal/mol

C#CC=CCC#N + hydrogen bromide (Br) -> bromoacetylene (C#CBr) + C=CCC#N
Broken: C-C in C#CC=CCC#N 138.9, Br-H in hydrogen bromide (Br) 87.2
Formed: C-Br in bromoacetylene (C#CBr) 95.3, C-H in C=CCC#N 112.4
ΔH = 226.1 - 207.7 = 18.4 kcal/mol

NC(=O)C1CC(Cl)C1 + hydrogen ([H][H]) -> O=CC1CC(Cl)C1 + ammonia (N)
Broken: C-N in NC(=O)C1CC(Cl)C1 99.2, H-H in hydrogen ([H][H]) 104.1
Formed: C-H in O=CC1CC(Cl)C1 89.3, N-H in ammonia (N) 107.2
ΔH = 203.3 - 196.5 = 6.8 kcal/mol

COS(=O)(=O)OCS + chlorine (ClCl) -> hydrogen chloride (Cl) + O=S(=O)(OCS)OCCl
Broken: H-C in COS(=O)(=O)OCS 101.7, Cl-Cl in chlorine (ClCl) 57.8
Formed: H-Cl in hydrogen chloride (Cl) 103.0, C-Cl in O=S(=O)(OCS)OCCl 84.2
ΔH = 159.5 - 187.2 = -27.7 kcal/mol